Enthalpies of homolysis of CP(C)n1ccnc1, computed (gas phase, 298.15 K, machine-learned potential, ±0.5 kcal/mol)

| bond | radicals formed | enthalpy of homolysis (kcal/mol) |
| --- | --- | --- |
| C-P | [CH3] + C[P]n1ccnc1 | 73.7 |
| N-P | C[P]C + C1=CN=C[N]1 | 74.4 |
| C-H | [CH2]P(C)n1ccnc1 + [H] | 98.4 |
| C-H | CP(C)n1[c]ncc1 + [H] | 116.3 |
| C-H | CP(C)n1c[c]nc1 + [H] | 116.9 |
| C-H | CP(C)n1[c]cnc1 + [H] | 119.5 |